Calculated enthalpies of isomers (isolated molecules, 298.15 K)

C9H19BFNO2 (±1 kJ/mol):

isomer,enthalpy above the lowest of these (kJ/mol)
CC[C@]1(F)CCCC[C@H](B(O)O)NC1,0.0
CC[C@]1(F)CCCC[C@@H](B(O)O)NC1,24.7

C15H24F3N3O3 (±4 kJ/mol):

isomer,enthalpy above the lowest of these (kJ/mol)
C[C@H](COCOc1nccnc1C(C)(C)COC(F)(F)F)N(C)C,0.0
NC[C@H]1C[C@H](/N=C/[C@H]2CCC[C@@H]([N+](=O)[O-])C2)CC[C@H]1OC(F)(F)F,116.5

C9H12N2O (±2 kJ/mol):

isomer,enthalpy above the lowest of these (kJ/mol)
CC(=O)Nc1ccccc1CN,0.0
NCNC(=O)Cc1ccccc1,8.6
NCC(=O)c1cccc(CN)c1,73.5
CC(=O)c1ccc(N(C)C)nc1,74.1
N[C@H]1CCNc2ccccc2O1,80.5
CC(C)(C)c1ncncc1C=O,96.4
CO[C@H]1NCNc2ccccc21,107.6
CC(=O)c1cncc(N(C)C)c1,109.5
OCC/C=N/Cc1ccncc1,139.6
CC(C)(C)c1ccc(C=O)nn1,161.0
CC(C)(C)c1cc(CC#N)no1,185.6
CC#CCC(=O)N(C)CCC#N,214.7